Conformers, computed (isolated molecules, atoms numbered as in the SMILES, hydrogens last, ±0.004 eV):

**O=C(CO)N[C@](COC(=O)O)(n1cnnc1)S(=O)(=O)CCO**

| conformer | shape | relative energy (eV) |
| --- | --- | --- |
| 1 | O1-C2-C3-O4 -13°; C2-C3-O4-H25 18°; O1-C2-N5-C6 -15°; C2-N5-C6-C7 -167°; N5-C6-C7-O8 71°; hydrogen bond O4-H···O1 2.09 Å; hydrogen bond N5-H···O10 1.90 Å; hydrogen bond O22-H···O19 2.15 Å | 0.000 |
| 2 | O1-C2-C3-O4 -167°; C2-C3-O4-H25 87°; O1-C2-N5-C6 20°; C2-N5-C6-C7 49°; N5-C6-C7-O8 42°; hydrogen bond N5-H···O19 2.24 Å | 0.093 |
| 3 | O1-C2-C3-O4 180°; C2-C3-O4-H25 177°; O1-C2-N5-C6 -4°; C2-N5-C6-C7 -26°; N5-C6-C7-O8 -55°; hydrogen bond O22-H···O19 2.12 Å | 0.116 |
| 4 | O1-C2-C3-O4 6°; C2-C3-O4-H25 -7°; O1-C2-N5-C6 18°; C2-N5-C6-C7 51°; N5-C6-C7-O8 50°; hydrogen bond O4-H···O1 2.05 Å; hydrogen bond N5-H···O18 2.11 Å | 0.170 |
| 5 | O1-C2-C3-O4 174°; C2-C3-O4-H25 -95°; O1-C2-N5-C6 -9°; C2-N5-C6-C7 -165°; N5-C6-C7-O8 -50°; hydrogen bond O22-H···O18 2.15 Å | 0.186 |

**CC(C)(C)CO[C@H]1C[C@@H]1OC(=O)N(C=O)Cc1ncc[nH]1**

| conformer | shape | relative energy (eV) |
| --- | --- | --- |
| 1 | C1-C2-C5-O6 -60°; C2-C5-O6-C7 -180°; C5-O6-C7-C8 -152°; C8-C9-O10-C11 -159°; C9-O10-C11-O12 -2°; hydrogen bond N21-H···O15 2.16 Å | 0.000 |
| 2 | C1-C2-C5-O6 61°; C2-C5-O6-C7 -179°; C5-O6-C7-C8 82°; C8-C9-O10-C11 -154°; C9-O10-C11-O12 -10°; hydrogen bond N21-H···O15 2.25 Å | 0.019 |
| 3 | C1-C2-C5-O6 61°; C2-C5-O6-C7 -176°; C5-O6-C7-C8 81°; C8-C9-O10-C11 -158°; C9-O10-C11-O12 -14°; hydrogen bond N21-H···O15 2.27 Å | 0.019 |
| 4 | C1-C2-C5-O6 61°; C2-C5-O6-C7 106°; C5-O6-C7-C8 84°; C8-C9-O10-C11 -158°; C9-O10-C11-O12 -18°; hydrogen bond N21-H···O15 2.28 Å | 0.078 |
| 5 | C1-C2-C5-O6 -61°; C2-C5-O6-C7 179°; C5-O6-C7-C8 80°; C8-C9-O10-C11 -159°; C9-O10-C11-O12 -4°; hydrogen bond N21-H···O12 2.12 Å | 0.099 |